**Conformers, calculated (isolated molecules, atoms numbered as in the SMILES, hydrogens last, machine-learned potential, ±0.004 eV)**

Clc1ccc(CSSC[C@H]2CO2)cc1

conformer	shape	energy above the lowest (eV)
1	C4-C5-C6-S7 -102°; C5-C6-S7-S8 62°; C6-S7-S8-C9 -91°; S7-S8-C9-C10 -64°; S8-C9-C10-C11 99°	0.000
2	C4-C5-C6-S7 -98°; C5-C6-S7-S8 59°; C6-S7-S8-C9 -90°; S7-S8-C9-C10 174°; S8-C9-C10-C11 -142°	0.024
3	C4-C5-C6-S7 -75°; C5-C6-S7-S8 -68°; C6-S7-S8-C9 104°; S7-S8-C9-C10 -84°; S8-C9-C10-C11 -140°	0.031
4	C4-C5-C6-S7 -100°; C5-C6-S7-S8 61°; C6-S7-S8-C9 -91°; S7-S8-C9-C10 -71°; S8-C9-C10-C11 -146°	0.042
5	C4-C5-C6-S7 -87°; C5-C6-S7-S8 172°; C6-S7-S8-C9 -88°; S7-S8-C9-C10 77°; S8-C9-C10-C11 -153°	0.049

Clc1ccc(CSSCCc2ccccc2)cc1

conformer	shape	energy above the lowest (eV)
1	C4-C5-C6-S7 -97°; C5-C6-S7-S8 54°; C6-S7-S8-C9 -93°; S7-S8-C9-C10 -178°; S8-C9-C10-C11 -78°	0.000
2	C4-C5-C6-S7 104°; C5-C6-S7-S8 -68°; C6-S7-S8-C9 88°; S7-S8-C9-C10 58°; S8-C9-C10-C11 179°	0.017
3	C4-C5-C6-S7 106°; C5-C6-S7-S8 -60°; C6-S7-S8-C9 88°; S7-S8-C9-C10 56°; S8-C9-C10-C11 63°	0.061
4	C4-C5-C6-S7 106°; C5-C6-S7-S8 -60°; C6-S7-S8-C9 -96°; S7-S8-C9-C10 62°; S8-C9-C10-C11 58°	0.071

Clc1ccc(CSSCOc2ccccc2)cc1

conformer	shape	energy above the lowest (eV)
1	C4-C5-C6-S7 -115°; C5-C6-S7-S8 57°; C6-S7-S8-C9 88°; S7-S8-C9-O10 -66°; S8-C9-O10-C11 -68°	0.000
2	C4-C5-C6-S7 -108°; C5-C6-S7-S8 64°; C6-S7-S8-C9 -101°; S7-S8-C9-O10 90°; S8-C9-O10-C11 78°	0.035
3	C4-C5-C6-S7 -64°; C5-C6-S7-S8 -65°; C6-S7-S8-C9 84°; S7-S8-C9-O10 56°; S8-C9-O10-C11 -150°	0.078